# Acidities, calculated (isolated molecules, 298.15 K, ±1.9 kJ/mol)

## NCc1ncc(O)cn1

ion formed,atom,deprotonation enthalpy (kJ/mol)
NCc1ncc([O-])cn1,O,1403
[NH-]Cc1ncc(O)cn1,N,1640

## Nc1cnc(Br)nc1

ion formed,atom,deprotonation enthalpy (kJ/mol)
[NH-]c1cnc(Br)nc1,N,1459

## Nc1cnc(F)nc1

ion formed,atom,deprotonation enthalpy (kJ/mol)
[NH-]c1cnc(F)nc1,N,1480